## Reaction enthalpies from bond strengths (calculated, gas phase, 298.15 K, bond dissociation enthalpies in kJ/mol, ±2 kJ/mol)

CSN1CCOC(C(N)=O)C1 + hydrogen chloride (Cl) → chloromethane (CCl) + NC(=O)C1CN(S)CCO1: ΔH 29 kJ/mol
  broken: C-S in CSN1CCOC(C(N)=O)C1 247, Cl-H in hydrogen chloride (Cl) 431
  formed: C-Cl in chloromethane (CCl) 350, S-H in NC(=O)C1CN(S)CCO1 299